Conformers (computed, gas phase, atoms numbered as in the SMILES, hydrogens last, ±0.004 eV)

**CC(=O)N[C@H]1CC[C@@H]2CCS[C@H]2CC1**

conformer: shape | ΔE (eV)
1: C1-C2-N4-C5 179°; C2-N4-C5-C6 76° | 0.000
2: C1-C2-N4-C5 179°; C2-N4-C5-C6 71° | 0.027
3: C1-C2-N4-C5 -177°; C2-N4-C5-C6 76° | 0.033
4: C1-C2-N4-C5 176°; C2-N4-C5-C6 153° | 0.048
5: C1-C2-N4-C5 180°; C2-N4-C5-C6 150° | 0.048

**CC(=O)N[C@H]1CC[C@@H]2CCS[C@@H]2CC1**

1: C1-C2-N4-C5 -178°; C2-N4-C5-C6 77° | 0.000
2: C1-C2-N4-C5 178°; C2-N4-C5-C6 155° | 0.036
3: C1-C2-N4-C5 -177°; C2-N4-C5-C6 -63° | 0.082
4: C1-C2-N4-C5 178°; C2-N4-C5-C6 -66° | 0.092
5: C1-C2-N4-C5 -178°; C2-N4-C5-C6 75° | 0.098

**O=C(/C=C\O)CC(F)F**

1: O1-C2-C3-C4 -1°; C3-C4-O5-H12 0°; O1-C2-C6-C7 -49°; C2-C6-C7-F8 174°; hydrogen bond O5-H···O1 1.68 Å | 0.000
2: O1-C2-C3-C4 0°; C3-C4-O5-H12 0°; O1-C2-C6-C7 -113°; C2-C6-C7-F8 50°; hydrogen bond O5-H···O1 1.69 Å | 0.068

**O=C(O)C[C@H]1C[C@H]1/C=C/c1ccc(F)cc1**

1: O1-C2-O3-H17 1°; O1-C2-C4-C5 10°; C2-C4-C5-C6 -149°; C6-C7-C8-C9 -18°; C8-C9-C10-C11 165° | 0.000
2: O1-C2-O3-H17 1°; O1-C2-C4-C5 9°; C2-C4-C5-C6 -151°; C6-C7-C8-C9 -19°; C8-C9-C10-C11 -177° | 0.005
3: O1-C2-O3-H17 -1°; O1-C2-C4-C5 108°; C2-C4-C5-C6 -149°; C6-C7-C8-C9 -23°; C8-C9-C10-C11 153° | 0.019

**O=C(O)C[C@H]1C[C@H]1/C=C\c1ccc(F)cc1**

1: O1-C2-O3-H17 0°; O1-C2-C4-C5 -8°; C2-C4-C5-C6 -153°; C6-C7-C8-C9 -166°; C8-C9-C10-C11 143° | 0.000
2: O1-C2-O3-H17 0°; O1-C2-C4-C5 151°; C2-C4-C5-C6 -143°; C6-C7-C8-C9 -167°; C8-C9-C10-C11 146° | 0.063
3: O1-C2-O3-H17 0°; O1-C2-C4-C5 5°; C2-C4-C5-C6 -153°; C6-C7-C8-C9 -45°; C8-C9-C10-C11 148° | 0.087
4: O1-C2-O3-H17 1°; O1-C2-C4-C5 -110°; C2-C4-C5-C6 80°; C6-C7-C8-C9 -171°; C8-C9-C10-C11 -35° | 0.093
5: O1-C2-O3-H17 1°; O1-C2-C4-C5 8°; C2-C4-C5-C6 86°; C6-C7-C8-C9 134°; C8-C9-C10-C11 -151° | 0.101

**O=C(O)C[C@H]1C[C@@H]1/C=C\c1ccc(F)cc1**

1: O1-C2-O3-H17 0°; O1-C2-C4-C5 7°; C2-C4-C5-C6 -154°; C6-C7-C8-C9 158°; C8-C9-C10-C11 -138° | 0.000
2: O1-C2-O3-H17 0°; O1-C2-C4-C5 -95°; C2-C4-C5-C6 -53°; C6-C7-C8-C9 158°; C8-C9-C10-C11 -145° | 0.076
3: O1-C2-O3-H17 0°; O1-C2-C4-C5 1°; C2-C4-C5-C6 -152°; C6-C7-C8-C9 46°; C8-C9-C10-C11 -148° | 0.091
4: O1-C2-O3-H17 0°; O1-C2-C4-C5 -81°; C2-C4-C5-C6 -47°; C6-C7-C8-C9 -124°; C8-C9-C10-C11 -35° | 0.102